## Isomers of C20H27NOS2, calculated (gas phase, 298.15 K, ±1 kcal/mol)

{"isomer": "O=C(N[C@@H]1C[C@H]2SCC[C@@H]2C[C@@H]2CCSCC[C@H]21)c1ccccc1", "delta_h_relative_to_the_lowest_isomer_listed_kcal_per_mol": 0.0}
{"isomer": "c1ncc(C[C@@H]2CS[C@@H]3[C@H](CO[C@@H]4CCC[C@H]34)C2)c2c1CCCS2", "delta_h_relative_to_the_lowest_isomer_listed_kcal_per_mol": 5.2}